**Calculated reaction energies (gas phase, 298.15 K, machine-learned potential, ±0.9 kcal/mol)**

reaction: type, heat of reaction (kcal/mol)
- CC(=O)Nc1cc(O)cc(C(C)C)c1 + ClCl -> CC(=O)Nc1cc(O)cc(C(C)(C)Cl)c1 + Cl: chlorination of a saturated carbon, -31.2
- CC(=O)Nc1cc(O)cc(C(C)C)c1 + O[N+](=O)[O-] -> CC(=O)Nc1cc(C(C)C)cc(O)c1[N+](=O)[O-] + O: nitration of the aromatic ring with nitric acid, -32.5